Geometry and vibrations of OCC/C=C\c1cccc(CO)c1, C11H14O2 (computed, isolated molecules, Å, at the energy minimum)

27
C11H14O2
H -0.29 -0.04 2.65
H -3.25 -2.87 0.80
C -2.78 -2.34 -0.03
C 1.52 1.97 -1.34
C 0.16 2.24 -1.22
C 3.62 0.80 -0.58
C 1.38 0.45 0.51
H -0.90 -2.59 0.39
H -2.24 -0.35 -0.57
H 3.97 1.10 -1.57
H 2.11 2.46 -2.11
O 3.96 -0.54 -0.29
H -3.37 -2.52 -0.93
C 2.14 1.07 -0.47
H -1.64 1.83 -0.14
H -3.73 -0.47 0.38
O -1.50 -2.89 -0.31
C -2.71 -0.85 0.27
H -0.31 2.95 -1.89
C -0.59 1.61 -0.24
H -2.36 -1.09 2.42
H 1.86 -0.25 1.18
C -1.94 -0.63 1.54
H 4.16 1.40 0.15
C -0.76 -0.01 1.67
C 0.01 0.69 0.62
H 3.49 -1.11 -0.90

Harmonic vibrations (cm^-1): 14, 35, 49, 100, 108, 159, 200, 224, 252, 308, 327, 350, 406, 420, 435, 466, 505, 568, 615, 674, 709, 753, 758, 821, 865, 905, 919, 933, 943, 994, 997, 1003, 1016, 1016, 1069, 1095, 1104, 1121, 1172, 1185, 1204, 1212, 1227, 1264, 1279, 1320, 1341, 1349, 1374, 1379, 1417, 1430, 1436, 1469, 1482, 1512, 1521, 1524, 1633, 1651, 1696, 3002, 3024, 3038, 3087, 3106, 3116, 3132, 3154, 3172, 3178, 3187, 3203, 3803, 3830
Zero-point energy: 143.5 kcal/mol
Entropy at 298.15 K (vibrations below 60 cm^-1 counted as 60): 475.7 J/(mol K)
Rotational constants (GHz): 1.230, 0.433, 0.376